Reaction thermochemistry, calculated (isolated molecules, 298.15 K, machine-learned potential, ±0.04 eV)

reaction	heat of reaction (eV)	Gibbs energy of reaction (eV)	log10 K
COC(=O)c1ccc(CO)cc1C(N)=O -> COC(=O)c1ccc(C=O)cc1C(N)=O + hydrogen ([H][H])	0.647	0.283	-4.8
COC(=O)c1ccc(CO)cc1C(N)=O + methane (C) -> methanol (CO) + COC(=O)c1ccc(C)cc1C(N)=O	0.191	0.085	-1.4
COC(=O)c1ccc(CO)cc1C(N)=O + water (O) -> methanol (CO) + NC(=O)c1cc(CO)ccc1C(=O)O	0.208	0.159	-2.7
COC(=O)c1ccc(CO)cc1C(N)=O + nitric acid (O[N+](=O)[O-]) -> COC(=O)c1ccc(CO)c([N+](=O)[O-])c1C(N)=O + water (O)	-1.050	-0.948	16.0
FC1CC(Cc2ccccc2)CO1 + chlorine (ClCl) -> FC1CC(Cc2cccc(Cl)c2)CO1 + hydrogen chloride (Cl)	-1.280	-1.245	21.0
FC1CC(Cc2ccccc2)CO1 + nitric acid (O[N+](=O)[O-]) -> O=[N+]([O-])c1ccccc1CC1COC(F)C1 + water (O)	-1.236	-1.144	19.3
FC1CC(Cc2ccccc2)CO1 + nitric acid (O[N+](=O)[O-]) -> O=[N+]([O-])c1ccc(CC2COC(F)C2)cc1 + water (O)	-1.324	-1.251	21.2
FC1CC(Cc2ccccc2)CO1 + chlorine (ClCl) -> FC1CC(Cc2ccccc2)C(Cl)O1 + hydrogen chloride (Cl)	-1.434	-1.383	23.4
O=C(O)CCC(CO)c1ccccc1 + chlorine (ClCl) -> O=C(O)CCC(CO)c1ccccc1Cl + hydrogen chloride (Cl)	-1.217	-1.132	19.1
O=C(O)CCC(CO)c1ccccc1 -> CCC(CO)c1ccccc1 + carbon dioxide (O=C=O)	-0.273	-0.738	12.5
O=C(O)CCC(CO)c1ccccc1 + methanol (CO) -> COC(=O)CCC(CO)c1ccccc1 + water (O)	-0.221	-0.145	2.4
O=C(O)CCC(CO)c1ccccc1 -> C=C(CCC(=O)O)c1ccccc1 + water (O)	0.296	-0.181	3.1
CN(C)C1=CCCC1c1ccccc1 + chlorine (ClCl) -> CN(C)C1=CC(Cl)CC1c1ccccc1 + hydrogen chloride (Cl)	-1.429	-1.412	23.9
CN(C)C1=CCCC1c1ccccc1 + nitric acid (O[N+](=O)[O-]) -> CN(C)C1=CCCC1c1ccccc1[N+](=O)[O-] + water (O)	-1.252	-1.190	20.1
CN(C)C1=CCCC1c1ccccc1 + bromine (BrBr) -> CN(C)C1(Br)C(Br)CCC1c1ccccc1	-0.979	-0.467	7.9
CN(C)C1=CCCC1c1ccccc1 + hydrogen chloride (Cl) -> CN(C)C1(Cl)CCCC1c1ccccc1	-0.557	-0.065	1.1